# Enthalpies of isomers of C12H12O, calculated (isolated molecules, 298.15 K, ±0.6 kcal/mol)

isomer,enthalpy above the lowest of these (kcal/mol)
C=CCC(=C=O)Cc1ccccc1,0.0
C#CCC[C@@H](C=O)c1ccccc1,10.1
C=C[C@H]1C=C[C@@H](c2ccco2)C=C1,16.1
C1=C([C@@H]2CO2)C[C@H]1c1ccccc1,26.9
Cc1ccc(C#CC[C@@H]2CO2)cc1,27.7